Calculated deprotonation enthalpies (isolated molecules, 298.15 K, ±0.5 kcal/mol)

OCC(Br)c1ccncc1

| ion formed | atom | deprotonation enthalpy (kcal/mol) |
| --- | --- | --- |
| [O-]CC(Br)c1ccncc1 | O | 357.2 |

N#CCOCc1ccccc1

| ion formed | atom | deprotonation enthalpy (kcal/mol) |
| --- | --- | --- |
| N#C[CH-]OCc1ccccc1 | C | 371.6 |

CC(=O)Cc1ncccc1C(F)F

| ion formed | atom | deprotonation enthalpy (kcal/mol) |
| --- | --- | --- |
| CC(=O)[CH-]c1ncccc1C(F)F | C | 343.9 |
| [CH2-]C(=O)Cc1ncccc1C(F)F | C | 355.7 |